## Computed conformers (gas phase, atoms numbered as in the SMILES, hydrogens last, from a machine-learned potential, ±0.4 kJ/mol)

### CCC(=O)/C=C\CC(C)(C)C

conformer: shape | ΔE (kJ/mol)
- 1: C1-C2-C3-O4 3°; C2-C3-C5-C6 169°; C5-C6-C7-C8 106°; C6-C7-C8-C9 -64° | 0.0
- 2: C1-C2-C3-O4 -2°; C2-C3-C5-C6 -166°; C5-C6-C7-C8 146°; C6-C7-C8-C9 65° | 3.3
- 3: C1-C2-C3-O4 100°; C2-C3-C5-C6 -170°; C5-C6-C7-C8 -106°; C6-C7-C8-C9 -59° | 4.6

### CCc1cc(N)cc(N)c1[Si](C)(C)C

- 1: C1-C2-C3-C4 -78°; C4-C5-N6-H21 -155°; C7-C8-N9-H24 22°; C8-C10-Si11-C12 9° | 0.0
- 2: C1-C2-C3-C4 -94°; C4-C5-N6-H21 -26°; C7-C8-N9-H24 -143°; C8-C10-Si11-C12 -170° | 0.5
- 3: C1-C2-C3-C4 -98°; C4-C5-N6-H21 -26°; C7-C8-N9-H24 20°; C8-C10-Si11-C12 -173° | 1.3
- 4: C1-C2-C3-C4 13°; C4-C5-N6-H21 27°; C7-C8-N9-H24 148°; C8-C10-Si11-C12 -101° | 5.4
- 5: C1-C2-C3-C4 17°; C4-C5-N6-H21 -27°; C7-C8-N9-H24 -154°; C8-C10-Si11-C12 131° | 7.1